Calculated vibrations (isolated molecules, harmonic)

**CP(C)c1cccc(/C=C/c2csnn2)c1, C12H13N2PS**

Frequencies (harmonic, cm-1): 16, 24, 52, 58, 95, 108, 134, 180, 199, 209, 236, 253, 266, 289, 317, 337, 406, 441, 480, 519, 545, 566, 590, 682, 688, 695, 709, 724, 742, 774, 801, 821, 828, 872, 884, 901, 915, 918, 922, 933, 969, 993, 994, 1001, 1013, 1109, 1128, 1139, 1190, 1226, 1258, 1297, 1316, 1326, 1329, 1339, 1350, 1368, 1448, 1465, 1467, 1477, 1479, 1499, 1525, 1617, 1636, 1692, 3028, 3031, 3115, 3116, 3129, 3130, 3167, 3172, 3172, 3179, 3183, 3198, 3259
Zero-point energy: 6.054 eV
Entropy at 298.15 K (vibrations below 60 cm^-1 counted as 60): 539.6 J/(mol K)
Rotational constants (GHz): 1.094, 0.145, 0.132

**CP(C)c1cccc(/C=C\c2csnn2)c1, C12H13N2PS**

Frequencies (harmonic, cm-1): 21, 25, 34, 56, 103, 130, 173, 178, 216, 230, 241, 265, 278, 282, 334, 392, 431, 467, 498, 520, 544, 570, 609, 673, 684, 696, 712, 728, 744, 768, 804, 813, 822, 831, 880, 897, 911, 915, 928, 941, 967, 992, 996, 999, 1013, 1107, 1126, 1132, 1192, 1193, 1244, 1280, 1297, 1303, 1313, 1328, 1345, 1432, 1434, 1466, 1468, 1477, 1482, 1508, 1527, 1611, 1637, 1688, 3024, 3028, 3114, 3116, 3126, 3128, 3157, 3158, 3177, 3188, 3190, 3203, 3262
Zero-point energy: 6.061 eV
Entropy at 298.15 K (vibrations below 60 cm^-1 counted as 60): 528.4 J/(mol K)
Rotational constants (GHz): 0.619, 0.304, 0.231

**CC(=O)c1cc2cscc2c(C(F)F)n1, C10H7F2NOS**

Frequencies (harmonic, cm-1): 39, 48, 85, 105, 130, 151, 157, 205, 255, 308, 318, 355, 367, 484, 488, 524, 543, 564, 597, 646, 665, 666, 684, 742, 776, 808, 812, 890, 899, 925, 927, 984, 1046, 1070, 1087, 1090, 1147, 1172, 1219, 1280, 1324, 1340, 1380, 1395, 1400, 1431, 1465, 1475, 1485, 1531, 1561, 1635, 1753, 3056, 3128, 3138, 3170, 3211, 3256, 3264
Zero-point energy: 4.132 eV
Entropy at 298.15 K (vibrations below 60 cm^-1 counted as 60): 480.4 J/(mol K)
Rotational constants (GHz): 0.718, 0.425, 0.281